**Effects of one substituent, calculated (gas phase, 298.15 K, ±0.5 kcal/mol)**

Bond dissociation enthalpy:

substituent: molecule; product; bond dissociation enthalpy (kcal/mol)
- acetyl: CC(=O)CNC(=O)c1cccc(C(=O)O)c1; CC(=O)C[NH] + O=[C]c1cccc(C(=O)O)c1; 98.2
- formyl: O=CCNC(=O)c1cccc(C(=O)O)c1; [NH]CC=O + O=[C]c1cccc(C(=O)O)c1; 98.0
- amino: NCNC(=O)c1cccc(C(=O)O)c1; [NH]CN + O=[C]c1cccc(C(=O)O)c1; 97.5
- ethynyl: C#CCNC(=O)c1cccc(C(=O)O)c1; C#CC[NH] + O=[C]c1cccc(C(=O)O)c1; 97.1
- cyclopropyl: O=C(O)c1cccc(C(=O)NCC2CC2)c1; O=[C]c1cccc(C(=O)O)c1 + [NH]CC1CC1; 97.3
- mercapto: O=C(O)c1cccc(C(=O)NCS)c1; O=[C]c1cccc(C(=O)O)c1 + [NH]CS; 96.9
- tert-butyl: CC(C)(C)CNC(=O)c1cccc(C(=O)O)c1; CC(C)(C)C[NH] + O=[C]c1cccc(C(=O)O)c1; 97.3
- acetamido: CC(=O)NCNC(=O)c1cccc(C(=O)O)c1; CC(=O)NC[NH] + O=[C]c1cccc(C(=O)O)c1; 99.8
- hydroxymethyl: O=C(O)c1cccc(C(=O)NCCO)c1; O=[C]c1cccc(C(=O)O)c1 + [NH]CCO; 97.2
- isopropyl: CC(C)CNC(=O)c1cccc(C(=O)O)c1; CC(C)C[NH] + O=[C]c1cccc(C(=O)O)c1; 97.4
- bromo: O=C(O)c1cccc(C(=O)NCBr)c1; O=[C]c1cccc(C(=O)O)c1 + [NH]CBr; 96.8
- ethyl: CCCNC(=O)c1cccc(C(=O)O)c1; CCC[NH] + O=[C]c1cccc(C(=O)O)c1; 97.3
- methylthio: CSCNC(=O)c1cccc(C(=O)O)c1; CSC[NH] + O=[C]c1cccc(C(=O)O)c1; 97.4
- carbamoyl: NC(=O)CNC(=O)c1cccc(C(=O)O)c1; [NH]CC(N)=O + O=[C]c1cccc(C(=O)O)c1; 96.5
- methylsulfonyl: CS(=O)(=O)CNC(=O)c1cccc(C(=O)O)c1; CS(=O)(=O)C[NH] + O=[C]c1cccc(C(=O)O)c1; 98.3
- nitro: O=C(O)c1cccc(C(=O)NC[N+](=O)[O-])c1; O=[C]c1cccc(C(=O)O)c1 + [NH]C[N+](=O)[O-]; 96.3
- carboxy: O=C(O)CNC(=O)c1cccc(C(=O)O)c1; [NH]CC(=O)O + O=[C]c1cccc(C(=O)O)c1; 96.3
- acetoxy: CC(=O)OCNC(=O)c1cccc(C(=O)O)c1; CC(=O)OC[NH] + O=[C]c1cccc(C(=O)O)c1; 99.0
- hydroxy: O=C(O)c1cccc(C(=O)NCO)c1; O=[C]c1cccc(C(=O)O)c1 + [NH]CO; 98.3
- cyano: N#CCNC(=O)c1cccc(C(=O)O)c1; N#CC[NH] + O=[C]c1cccc(C(=O)O)c1; 96.7

substituent: molecule; product; bond dissociation enthalpy (kcal/mol)
- carbamoyl: N#Cc1ccc(C(N)=O)cn1; N#Cc1ccc(C(N)=O)[c]n1 + [H]; 105.7
- cyano: N#Cc1ccc(C#N)nc1; N#Cc1[c]nc(C#N)cc1 + [H]; 109.7
- formyl: N#Cc1ccc(C=O)cn1; N#Cc1ccc(C=O)[c]n1 + [H]; 108.3
- phenyl: N#Cc1ccc(-c2ccccc2)cn1; N#Cc1ccc(-c2ccccc2)[c]n1 + [H]; 107.5
- ethyl: CCc1ccc(C#N)nc1; CCc1[c]nc(C#N)cc1 + [H]; 107.7
- isopropyl: CC(C)c1ccc(C#N)nc1; CC(C)c1[c]nc(C#N)cc1 + [H]; 107.2
- methyl: Cc1ccc(C#N)nc1; Cc1[c]nc(C#N)cc1 + [H]; 107.7
- cyclopropyl: N#Cc1ccc(C2CC2)cn1; N#Cc1ccc(C2CC2)[c]n1 + [H]; 106.9
- amino: N#Cc1ccc(N)cn1; N#Cc1ccc(N)[c]n1 + [H]; 107.1
- carboxy: N#Cc1ccc(C(=O)O)cn1; N#Cc1ccc(C(=O)O)[c]n1 + [H]; 109.3
- dimethylamino: CN(C)c1ccc(C#N)nc1; CN(C)c1[c]nc(C#N)cc1 + [H]; 105.1
- chloro: N#Cc1ccc(Cl)cn1; N#Cc1ccc(Cl)[c]n1 + [H]; 109.5
- methylsulfonyl: CS(=O)(=O)c1ccc(C#N)nc1; CS(=O)(=O)c1[c]nc(C#N)cc1 + [H]; 109.2
- benzyl: N#Cc1ccc(Cc2ccccc2)cn1; N#Cc1ccc(Cc2ccccc2)[c]n1 + [H]; 107.5
- nitro: N#Cc1ccc([N+](=O)[O-])cn1; N#Cc1ccc([N+](=O)[O-])[c]n1 + [H]; 110.4
- bromo: N#Cc1ccc(Br)cn1; N#Cc1ccc(Br)[c]n1 + [H]; 109.5
- trifluoromethyl: N#Cc1ccc(C(F)(F)F)cn1; N#Cc1ccc(C(F)(F)F)[c]n1 + [H]; 109.1
- hydroxy: N#Cc1ccc(O)cn1; N#Cc1ccc(O)[c]n1 + [H]; 107.0
- mercapto: N#Cc1ccc(S)cn1; N#Cc1ccc(S)[c]n1 + [H]; 107.9
- aminomethyl: N#Cc1ccc(CN)cn1; N#Cc1ccc(CN)[c]n1 + [H]; 107.6

Deprotonation enthalpy:

substituent: molecule; product; deprotonation enthalpy (kcal/mol)
- cyano: N#CCSCBr; N#C[CH-]SCBr; 348.6
- formyl: O=CCSCBr; O=C[CH-]SCBr; 344.5
- methylsulfonyl: CS(=O)(=O)CSCBr; CS(=O)(=O)[CH-]SCBr; 347.1
- nitro: O=[N+]([O-])CSCBr; O=[N+]([O-])[CH-]SCBr; 339.0
- methoxycarbonyl: COC(=O)CSCBr; COC(=O)[CH-]SCBr; 350.8
- carboxy: O=C(O)CSCBr; O=C(O)[CH-]SCBr; 347.9
- carbamoyl: NC(=O)CSCBr; NC(=O)[CH-]SCBr; 352.4
- acetyl: CC(=O)CSCBr; CC(=O)[CH-]SCBr; 347.4